Computed bond strengths of C[Si](C)(C)c1cccc(CCCCO)c1 (gas phase, 298.15 K, machine-learned potential, ±0.6 kcal/mol)

bond: radicals formed, bond dissociation enthalpy (kcal/mol)
- C-H: C[Si](C)(C)c1cc[c]c(CCCCO)c1 + [H] (hydrogen atom), 112.3
- C-H: C[Si](C)(C)c1c[c]cc(CCCCO)c1 + [H] (hydrogen atom), 112.0
- C-H: C[Si](C)(C)c1[c]ccc(CCCCO)c1 + [H] (hydrogen atom), 111.0
- C-H: C[Si](C)(C)c1[c]c(CCCCO)ccc1 + [H] (hydrogen atom), 110.3
- O-H: C[Si](C)(C)c1cccc(CCCC[O])c1 + [H] (hydrogen atom), 104.6
- C-Si: C[Si](C)C + OCCCCc1c[c]ccc1, 102.9
- C-C: C[Si](C)(C)c1c[c]ccc1 + [CH2]CCCO, 102.8
- C-H: [CH2][Si](C)(C)c1cccc(CCCCO)c1 + [H] (hydrogen atom), 101.4
- C-H: C[Si](C)(C)c1cccc(C[CH]CCO)c1 + [H] (hydrogen atom), 98.6
- C-H: C[Si](C)(C)c1cccc(CC[CH]CO)c1 + [H] (hydrogen atom), 97.5
- C-H: C[Si](C)(C)c1cccc(CCC[CH]O)c1 + [H] (hydrogen atom), 95.0
- C-O: [CH2]CCCc1cccc([Si](C)(C)C)c1 + [OH] (hydroxyl radical), 93.8
- C-Si: [CH3] (methyl radical) + C[Si](C)c1cccc(CCCCO)c1, 91.4
- C-C: [CH2]Cc1cccc([Si](C)(C)C)c1 + [CH2]CO, 90.0
- C-H: C[Si](C)(C)c1cccc([CH]CCCO)c1 + [H] (hydrogen atom), 88.3
- C-C: [CH2]CCc1cccc([Si](C)(C)C)c1 + [CH2]O, 86.5
- C-C: [CH2]c1cccc([Si](C)(C)C)c1 + [CH2]CCO, 77.5